# Electron affinities of radicals, calculated (gas phase, 298.15 K, ±0.4 kcal/mol)

radical,anion,electron affinity (kcal/mol)
CC(=O)[C]1CO1,CC(=O)[C-]1CO1,33.3
[CH2]C(=O)C1CO1,[CH2-]C(=O)C1CO1,46.6
CS(=O)(=O)[C]1CO1,CS(=O)(=O)[C-]1CO1,50.5
[CH2]S(=O)(=O)C1CO1,[CH2-]S(=O)(=O)C1CO1,56.8